Tautomeric equilibria, calculated (gas phase, 298.15 K, ±2 kJ/mol)

tautomer A	tautomer B	ΔH (A to B) (kJ/mol)	ΔG (A to B) (kJ/mol)
CC(=O)Nc1ncco1	C=C(O)Nc1ncco1	80.0	81.3
CC(=O)Nc1ncco1	C=C(O)N=c1[nH]cco1	118.8	121.1
CC(=O)Nc1ncco1	CC(=O)N=c1[nH]cco1	13.5	14.4
CC(=O)Nc1ncco1	CC(O)=Nc1ncco1	4.8	7.9
CC(=O)Oc1coc(C#N)n1	C=C(O)Oc1coc(C#N)n1	118.6	120.0
CC(=O)Oc1coc(C(C)C)n1	CC(=O)OC1=COC(=C(C)C)N1	111.2	107.9
CC(=O)Oc1coc(C(C)C)n1	C=C(O)OC1=COC(=C(C)C)N1	228.0	225.8
CC(=O)Oc1coc(C(C)C)n1	C=C(O)Oc1coc(C(C)C)n1	106.2	109.5
CC(=O)Oc1coc(C(F)(F)F)n1	C=C(O)Oc1coc(C(F)(F)F)n1	113.8	114.6
CC(=O)Oc1coc(C(N)=O)n1	CC(=O)Oc1coc(C(=N)O)n1	53.0	55.0
CC(=O)Oc1coc(C(N)=O)n1	C=C(O)Oc1coc(C(N)=O)n1	114.2	116.7
CC(=O)Oc1coc(C(N)=O)n1	C=C(O)Oc1coc(C(=N)O)n1	165.3	170.1
CC(=O)Oc1coc(Cc2ccccc2)n1	C=C(O)OC1=COC(=Cc2ccccc2)N1	209.2	210.4
CC(=O)Oc1coc(Cc2ccccc2)n1	CC(=O)OC1=COC(=Cc2ccccc2)N1	94.0	94.2
CC(=O)Oc1coc(Cc2ccccc2)n1	C=C(O)Oc1coc(Cc2ccccc2)n1	107.3	110.2
CC(=O)Oc1coc(F)n1	C=C(O)Oc1coc(F)n1	111.5	114.3
CC(=O)Oc1coc(N)n1	C=C(O)Oc1coc(N)n1	105.9	108.9
CC(=O)Oc1coc(N)n1	C=C(O)Oc1coc(=N)[nH]1	161.3	162.1
CC(=O)Oc1coc(N)n1	CC(=O)Oc1coc(=N)[nH]1	53.7	52.4